# Electron affinities of radicals, computed (gas phase, 298.15 K, ±1.8 kJ/mol)

radical: anion; electron affinity (kJ/mol)
[NH]CCCC1CO1: [NH-]CCCC1CO1; 92.1
NCCCCC[O]: NCCCCC[O-]; 185.6
[NH]CCCCCl: [NH-]CCCCCl; 102.5
[NH]CCCCN: [NH-]CCCCN; 103.2
[NH]CCCF: [NH-]CCCF; 91.9
[NH]CCCN: [NH-]CCCN; 96.1